Bonds broken and formed, calculated (isolated molecules, 298.15 K, bond dissociation enthalpies in kJ/mol, from a machine-learned potential, ±2 kJ/mol)

CC(CC(C)(C)C)C1CC1 + F -> CC(C)(C)F + CC(C)C1CC1; broken C-C in CC(CC(C)(C)C)C1CC1 351.7, F-H in F 570.3; formed C-F in CC(C)(C)F 488.6, C-H in CC(C)C1CC1 425.7; ΔH 922.0 - 914.3 = 7.7 kJ/mol

CC(CC(C)(C)C)N(C)C + [H][H] -> C + CN(C)CCC(C)(C)C; broken C-C in CC(CC(C)(C)C)N(C)C 332.0, H-H in [H][H] 435.4; formed C-H in C 438.0, C-H in CN(C)CCC(C)(C)C 380.7; ΔH 767.4 - 818.7 = -51.3 kJ/mol

CC(CC(C)(C)C)OO + CCl -> CCC(C)OO + CC(C)(C)Cl; broken C-C in CC(CC(C)(C)C)OO 360.0, C-Cl in CCl 349.7; formed C-C in CCC(C)OO 378.2, C-Cl in CC(C)(C)Cl 357.3; ΔH 709.7 - 735.5 = -25.8 kJ/mol

CC(CC(F)(F)F)C(C)(C)C + OO -> CC(O)C(C)(C)C + OCC(F)(F)F; broken C-C in CC(CC(F)(F)F)C(C)(C)C 372.9, O-O in OO 209.5; formed C-O in CC(O)C(C)(C)C 398.5, C-O in OCC(F)(F)F 397.9; ΔH 582.4 - 796.4 = -214.0 kJ/mol

CC(CC(N)=O)C(N)=O + Br -> NBr + CC(C=O)CC(N)=O; broken N-C in CC(CC(N)=O)C(N)=O 423.1, Br-H in Br 364.7; formed N-Br in NBr 217.8, C-H in CC(C=O)CC(N)=O 378.2; ΔH 787.8 - 596.0 = 191.8 kJ/mol

CC(CC(N)=O)C1CC1 + S -> NS + CC(CC=O)C1CC1; broken N-C in CC(CC(N)=O)C1CC1 412.4, S-H in S 380.5; formed N-S in NS 278.6, C-H in CC(CC=O)C1CC1 372.4; ΔH 792.9 - 651.0 = 141.9 kJ/mol

CC(CC(N)=O)S(C)(=O)=O + BrBr -> CC(C(Br)C(N)=O)S(C)(=O)=O + Br; broken C-H in CC(CC(N)=O)S(C)(=O)=O 401.9, Br-Br in BrBr 192.5; formed C-Br in CC(C(Br)C(N)=O)S(C)(=O)=O 262.5, H-Br in Br 364.7; ΔH 594.4 - 627.2 = -32.8 kJ/mol